## Calculated conformers of CC(=O)NC/C=C\CC1CC1 (isolated molecules, atoms numbered as in the SMILES, hydrogens last, from a machine-learned potential, ±0.4 kJ/mol)

conformer: shape, relative energy (kJ/mol)
1: C1-C2-N4-C5 -177°; C2-N4-C5-C6 -154°; N4-C5-C6-C7 -105°; C6-C7-C8-C9 102°; C7-C8-C9-C10 -86°, 0.00
2: C1-C2-N4-C5 -177°; C2-N4-C5-C6 -153°; N4-C5-C6-C7 -113°; C6-C7-C8-C9 -117°; C7-C8-C9-C10 -154°, 0.88
3: C1-C2-N4-C5 -174°; C2-N4-C5-C6 92°; N4-C5-C6-C7 125°; C6-C7-C8-C9 -123°; C7-C8-C9-C10 -152°, 0.96
4: C1-C2-N4-C5 178°; C2-N4-C5-C6 149°; N4-C5-C6-C7 117°; C6-C7-C8-C9 108°; C7-C8-C9-C10 -155°, 1.17
5: C1-C2-N4-C5 -172°; C2-N4-C5-C6 95°; N4-C5-C6-C7 119°; C6-C7-C8-C9 114°; C7-C8-C9-C10 -155°, 1.73